A relaxed molecule: calculated positions (Å); atoms in the order of the SMILES, hydrogens last

# COc1ccc(CC(=O)O[C@H](C)C[N+](=O)[O-])cc1

33
COc1ccc(CC(=O)O[C@H](C)C[N+](=O)[O-])cc1
C -1.879 4.411 -0.974
O -2.569 3.567 -0.071
C -1.858 2.543 0.470
C -0.502 2.323 0.246
C 0.123 1.235 0.851
C -0.581 0.359 1.667
C 0.090 -0.866 2.247
C 0.147 -1.932 1.185
O -0.647 -2.819 1.029
O 1.204 -1.726 0.363
C 1.234 -2.519 -0.834
C 1.857 -3.874 -0.575
C 2.066 -1.713 -1.804
N 1.440 -0.375 -2.040
O 0.284 -0.365 -2.429
O 2.126 0.614 -1.834
C -1.940 0.594 1.881
C -2.575 1.676 1.297
H -1.068 4.945 -0.476
H -2.613 5.124 -1.336
H -1.477 3.843 -1.814
H 0.076 2.969 -0.394
H 1.175 1.067 0.661
H 1.101 -0.631 2.573
H -0.482 -1.258 3.084
H 0.216 -2.621 -1.204
H 2.869 -3.760 -0.189
H 1.894 -4.453 -1.497
H 1.257 -4.417 0.149
H 2.107 -2.204 -2.774
H 3.062 -1.520 -1.422
H -2.508 -0.082 2.506
H -3.627 1.864 1.457

Bonds of each atom but hydrogen, with their lengths:
C1: O2 1.416, H19 1.091, H20 1.085, H21 1.091
O2: C1 1.416, C3 1.359
C3: O2 1.359, C4 1.392, C18 1.396
C4: C3 1.392, C5 1.393, H22 1.077
C5: C4 1.393, C6 1.389, H23 1.082
C6: C5 1.389, C7 1.512, C17 1.396
C7: C6 1.512, C8 1.506, H24 1.088, H25 1.087
C8: C7 1.506, O9 1.201, O10 1.355
O9: C8 1.201
O10: C8 1.355, C11 1.436
C11: O10 1.436, C12 1.514, C13 1.511, H26 1.088
C12: C11 1.514, H27 1.089, H28 1.089, H29 1.086
C13: C11 1.511, N14 1.496, H30 1.088, H31 1.084
N14: C13 1.496, O15 1.220, O16 1.221
O15: N14 1.220
O16: N14 1.221
C17: C6 1.396, C18 1.384, H32 1.082
C18: C3 1.396, C17 1.384, H33 1.081

Double bonds: C8=O9, N14=O15
Aromatic bonds: C3:C4, C3:C18, C4:C5, C5:C6, C6:C17, C17:C18

C11 [C@H]: H26, C12, C13 anticlockwise seen from O10